Vibrations (computed, isolated molecules, harmonic):

**NC[C@H]1CCc2sccc2[C@H]1N, C9H14N2S**

Vibrational wavenumbers, cm⁻¹: 71, 99, 139, 176, 202, 229, 240, 292, 297, 314, 374, 391, 460, 482, 488, 587, 597, 638, 687, 725, 749, 802, 852, 880, 885, 894, 916, 944, 986, 1002, 1036, 1058, 1085, 1102, 1119, 1148, 1159, 1177, 1214, 1222, 1243, 1264, 1300, 1322, 1352, 1366, 1391, 1391, 1417, 1429, 1434, 1485, 1491, 1498, 1505, 1597, 1657, 1660, 2996, 3017, 3026, 3029, 3060, 3067, 3072, 3079, 3199, 3254, 3485, 3498, 3565, 3585
Zero-point energy: 588.9 kJ/mol
Entropy at 298.15 K (vibrations below 60 cm^-1 counted as 60): 434.7 J/(mol K)
Rotational constants (GHz): 1.760, 0.539, 0.448

**NC[C@H]1CCc2scnc2[C@H]1C[C@@]1(Br)CN[C@H](NB(O)O)N1, C12H21BBrN5O2S**

Vibrational wavenumbers, cm⁻¹: 21, 27, 31, 48, 53, 70, 86, 98, 113, 133, 150, 160, 173, 210, 211, 223, 259, 270, 288, 307, 324, 339, 358, 392, 402, 432, 437, 483, 492, 497, 505, 509, 529, 569, 600, 610, 651, 663, 669, 700, 722, 736, 790, 807, 810, 816, 846, 870, 880, 887, 905, 942, 958, 964, 991, 1006, 1010, 1026, 1030, 1047, 1064, 1078, 1089, 1116, 1129, 1136, 1162, 1168, 1185, 1204, 1219, 1227, 1238, 1260, 1262, 1273, 1296, 1306, 1318, 1325, 1342, 1347, 1355, 1361, 1375, 1397, 1400, 1413, 1421, 1432, 1437, 1448, 1457, 1474, 1479, 1489, 1494, 1505, 1518, 1557, 1579, 1662, 2989, 3006, 3026, 3031, 3036, 3038, 3057, 3061, 3066, 3078, 3093, 3106, 3178, 3227, 3502, 3534, 3576, 3589, 3592, 3891, 3905
Zero-point energy: 931.4 kJ/mol
Entropy at 298.15 K (vibrations below 60 cm^-1 counted as 60): 657.4 J/(mol K)
Rotational constants (GHz): 0.354, 0.116, 0.097

**NC[C@H]1C[N@]1C(F)(F)F, C4H7F3N2**

Vibrational wavenumbers, cm⁻¹: 66, 105, 144, 230, 244, 287, 348, 405, 463, 560, 590, 612, 658, 789, 813, 869, 929, 967, 1008, 1079, 1106, 1128, 1145, 1152, 1207, 1210, 1250, 1253, 1325, 1346, 1431, 1460, 1511, 1515, 1652, 2992, 3075, 3155, 3168, 3261, 3515, 3606
Zero-point energy: 320.8 kJ/mol
Entropy at 298.15 K (vibrations below 60 cm^-1 counted as 60): 382.2 J/(mol K)
Rotational constants (GHz): 3.196, 1.016, 0.991

**NC[C@H]1CN[C@H](C(=O)Nc2cnnc(CSc3ccncc3)c2)C1, C16H20N6OS**

Vibrational wavenumbers, cm⁻¹: 27, 31, 38, 44, 64, 65, 88, 100, 117, 135, 139, 156, 216, 219, 236, 237, 256, 272, 289, 329, 355, 386, 398, 413, 424, 430, 452, 482, 500, 509, 567, 579, 613, 623, 670, 672, 712, 742, 749, 752, 763, 803, 805, 821, 856, 874, 878, 886, 905, 916, 925, 927, 952, 956, 971, 978, 1003, 1007, 1011, 1031, 1032, 1043, 1064, 1090, 1112, 1114, 1116, 1130, 1137, 1145, 1162, 1175, 1184, 1191, 1228, 1238, 1245, 1248, 1251, 1270, 1285, 1288, 1320, 1324, 1335, 1356, 1363, 1375, 1400, 1414, 1438, 1438, 1441, 1449, 1472, 1502, 1511, 1517, 1529, 1538, 1588, 1602, 1623, 1637, 1680, 1771, 2953, 2993, 3013, 3046, 3052, 3062, 3078, 3084, 3121, 3148, 3166, 3179, 3181, 3193, 3208, 3249, 3468, 3477, 3576, 3576
Zero-point energy: 942.3 kJ/mol
Entropy at 298.15 K (vibrations below 60 cm^-1 counted as 60): 641.9 J/(mol K)
Rotational constants (GHz): 0.291, 0.194, 0.143

**NC[C@H]1CN[C@@H](C(=O)Nc2cnnc(CSc3ccncc3)c2)C1, C16H20N6OS**

Vibrational wavenumbers, cm⁻¹: 8, 14, 27, 38, 53, 61, 70, 82, 95, 138, 152, 181, 193, 226, 234, 245, 251, 280, 316, 330, 355, 378, 384, 393, 421, 450, 456, 469, 502, 526, 556, 614, 634, 665, 673, 684, 710, 739, 741, 768, 770, 786, 797, 802, 819, 861, 878, 881, 892, 903, 905, 917, 927, 941, 978, 980, 990, 1003, 1005, 1015, 1024, 1031, 1057, 1092, 1106, 1110, 1118, 1130, 1139, 1140, 1157, 1163, 1175, 1188, 1231, 1249, 1249, 1255, 1267, 1273, 1276, 1281, 1324, 1334, 1338, 1361, 1366, 1386, 1395, 1407, 1409, 1439, 1445, 1463, 1470, 1500, 1505, 1519, 1528, 1549, 1592, 1602, 1623, 1636, 1666, 1754, 3034, 3039, 3056, 3061, 3063, 3073, 3081, 3086, 3126, 3137, 3165, 3172, 3174, 3194, 3212, 3246, 3497, 3501, 3574, 3591
Zero-point energy: 942.5 kJ/mol
Entropy at 298.15 K (vibrations below 60 cm^-1 counted as 60): 648.6 J/(mol K)
Rotational constants (GHz): 0.442, 0.099, 0.098